Electron affinities of radicals, computed (isolated molecules, 298.15 K, from a machine-learned potential, ±2 kJ/mol):

radical: anion; electron affinity (kJ/mol)
C[Si](C)(C)C1COC(=O)[C]1Cc1ccccc1: C[Si](C)(C)C1COC(=O)[C-]1Cc1ccccc1; 172.6
N#C[C]1COC(=O)C1: N#C[C-]1COC(=O)C1; 200.2
N#C[CH]C1COC(=O)C1: N#C[CH-]C1COC(=O)C1; 204.0
N#C[CH]C1C(=O)OCC1CCO: N#C[CH-]C1C(=O)OCC1CCO; 205.1
N#C[C]1COC(=O)C1c1ccc(N)cc1: N#C[C-]1COC(=O)C1c1ccc(N)cc1; 205.9
N#Cc1ccc(C2COC(=O)[C]2C2CC2)cc1: N#Cc1ccc(C2COC(=O)[C-]2C2CC2)cc1; 207.0
N#CC1COC(=O)C1c1ccc([NH])cc1: N#CC1COC(=O)C1c1ccc([NH-])cc1; 213.5
N#C[CH]C1C(=O)OCC1C=O: N#C[CH-]C1C(=O)OCC1C=O; 216.4
N#CC[C]1C(=O)OCC1CCO: N#CC[C-]1C(=O)OCC1CCO; 221.4
N#CC1COC(=O)[C]1c1ccc(N)cc1: N#CC1COC(=O)[C-]1c1ccc(N)cc1; 222.7
N#CCC1[CH]C(=O)OC1: N#CCC1[CH-]C(=O)OC1; 231.0
N#Cc1ccc(C2[CH]C(=O)OC2)cc1: N#Cc1ccc(C2[CH-]C(=O)OC2)cc1; 231.2
N#CC1[CH]C(=O)OC1: N#CC1[CH-]C(=O)OC1; 243.1
N#Cc1ccc([C]2CCOC2=O)cc1: N#Cc1ccc([C-]2CCOC2=O)cc1; 256.4
N#Cc1ccc(C2C(=O)OCC2[CH]C(=O)O)cc1: N#Cc1ccc(C2C(=O)OCC2[CH-]C(=O)O)cc1; 261.8
N#CCC1[C](C=O)COC1=O: N#CCC1C(=O)OC[C-]1C=O; 263.5
N#CC[C]1C(=O)OCC1C=O: N#CC[C-]1C(=O)OCC1C=O; 268.3
N#C[C]1CCOC1=O: N#C[C-]1CCOC1=O; 270.0
N#Cc1ccc([C]2C(=O)OCC2CC(=O)O)cc1: N#Cc1ccc([C-]2C(=O)OCC2CC(=O)O)cc1; 274.1
N#CCC1C(=O)OCC1CC[O]: N#CCC1C(=O)OCC1CC[O-]; 275.5
N#C[C]1C(=O)OCC1F: N#C[C-]1C(=O)OCC1F; 337.9
N#Cc1ccc(C2C(=O)OCC2CC([O])=O)cc1: N#Cc1ccc(C2C(=O)OCC2CC(=O)[O-])cc1; 421.5